Computed interaction energies (gas phase, molecules kept rigid in the shapes that they have in contact, zero with the same shapes far apart, machine-learned potential, ±0.1 kcal/mol)

**C/C=C/Br and methyl formate (COC=O), Br···H**

distance (Å): energy (kcal/mol)
2.66: -1.8
2.86: -3.4
3.06: -3.7
3.26: -3.5
3.46: -3.1
3.76: -2.5
4.06: -1.9
4.56: -1.2
5.06: -0.8
6.06: -0.3
7.06: -0.2
9.06: -0.1

**methylamine (CN) and glyoxal (O=CC=O), N···C**

2.30: -3.8
2.50: -6.4
2.70: -7.0
2.90: -6.6
3.10: -5.9
3.40: -4.6
3.70: -3.5
4.20: -2.1
4.70: -1.3
5.70: -0.5
6.70: -0.3
8.70: -0.1

**N#CC1CC1 and hydrogen chloride (Cl), N···Cl**

2.88: -2.7
3.08: -5.5
3.28: -6.1
3.48: -5.8
3.68: -5.1
3.98: -4.0
4.28: -3.1
4.78: -2.0
5.28: -1.4
6.28: -0.7
7.28: -0.4
9.28: -0.2

**CC(C)/C=C/O and dimethylamine (CNC), H···N**

1.43: -3.2
1.63: -9.2
1.83: -10.5
2.03: -9.8
2.23: -8.5
2.53: -6.4
2.83: -4.7
3.33: -2.7
3.83: -1.7
4.83: -0.7
5.83: -0.3
7.83: -0.1

**fluorobenzene (Fc1ccccc1) and acrolein (C=CC=O), C···C**

2.88: -1.7
3.08: -3.2
3.28: -3.6
3.48: -3.4
3.68: -3.0
3.98: -2.3
4.28: -1.8
4.78: -1.1
5.28: -0.7
6.28: -0.3
7.28: -0.2
9.28: -0.1

**C=CC1C=C1 and fluorobenzene (Fc1ccccc1), C···C**

3.03: -2.0
3.23: -3.6
3.43: -3.9
3.63: -3.7
3.83: -3.2
4.13: -2.5
4.43: -1.9
4.93: -1.1
5.43: -0.6
6.43: -0.2
7.43: -0.1
9.43: 0.0